Bond lengths and angles, calculated (isolated molecules, atoms numbered as in the SMILES, hydrogens last)

**NC[C@H](Br)CCC1CCC1**

bond	length (Å)
N1-C2	1.450
C2-C3	1.526
C3-Br4	1.966
C3-C5	1.517
C5-C6	1.527
C6-C7	1.513
C7-C8	1.547
C8-C9	1.545
C9-C10	1.544
C10-C7	1.545
N1-H11	1.013
N1-H12	1.011
C2-H13	1.092
C2-H14	1.089
C3-H15	1.089
C5-H16	1.091
C5-H17	1.092
C6-H18	1.095
C6-H19	1.094
C7-H20	1.093
C8-H21	1.092
C8-H22	1.088
C9-H23	1.087
C9-H24	1.089
C10-H25	1.091
C10-H26	1.088

angle	value (degrees)
N1-C2-C3	116.9
C2-C3-Br4	108.6
C2-C3-C5	115.3
Br4-C3-C5	108.6
C3-C5-C6	112.7
C5-C6-C7	111.6
C6-C7-C8	118.9
C6-C7-C10	119.1
C8-C7-C10	88.0
C7-C8-C9	88.2
C8-C9-C10	88.1
C9-C10-C7	88.3

**NC[C@H](Br)CC[C@@H]1CO1**

bond	length (Å)
N1-C2	1.458
C2-C3	1.516
C3-Br4	1.972
C3-C5	1.520
C5-C6	1.529
C6-C7	1.499
C7-C8	1.460
C8-O9	1.432
O9-C7	1.436
N1-H10	1.013
N1-H11	1.010
C2-H12	1.094
C2-H13	1.091
C3-H14	1.086
C5-H15	1.091
C5-H16	1.088
C6-H17	1.091
C6-H18	1.092
C7-H19	1.086
C8-H20	1.082
C8-H21	1.083

angle	value (degrees)
N1-C2-C3	111.3
C2-C3-Br4	108.6
C2-C3-C5	115.2
Br4-C3-C5	107.8
C3-C5-C6	113.0
C5-C6-C7	113.1
C6-C7-C8	122.0
C6-C7-O9	116.3
C8-C7-O9	59.2
C7-C8-O9	59.5
C8-O9-C7	61.2

**NC[C@H](Br)CCc1cccs1**

bond	length (Å)
N1-C2	1.449
C2-C3	1.522
C3-Br4	1.967
C3-C5	1.515
C5-C6	1.531
C6-C7	1.496
C7:C8	1.368
C8:C9	1.424
C9:C10	1.364
C10:S11	1.714
S11:C7	1.723
N1-H12	1.012
N1-H13	1.012
C2-H14	1.093
C2-H15	1.091
C3-H16	1.090
C5-H17	1.092
C5-H18	1.095
C6-H19	1.091
C6-H20	1.090
C8-H21	1.080
C9-H22	1.079
C10-H23	1.077

angle	value (degrees)
N1-C2-C3	116.9
C2-C3-Br4	108.9
C2-C3-C5	112.7
Br4-C3-C5	109.8
C3-C5-C6	114.4
C5-C6-C7	112.8
C6-C7-C8	128.0
C6-C7-S11	121.3
C8-C7-S11	110.5
C7-C8-C9	113.2
C8-C9-C10	112.4
C9-C10-S11	111.4
C10-S11-C7	92.5